Calculated geometry of CS(=O)(=O)[C@H]1C[C@H]1/C=C\c1cccs1, C10H12O2S2 (isolated molecules, Å, at the energy minimum):

26
CS(=O)(=O)[C@H]1C[C@H]1/C=C\c1cccs1 C10H12O2S2
C -2.0641 -0.4611 -1.1533
S -1.0016 -0.3574 -2.5569
O -0.8985 1.0231 -2.9371
O -1.4324 -1.3343 -3.5129
C 0.5584 -0.8774 -1.9424
C 1.7718 -0.1573 -2.4549
C 1.3818 0.0094 -1.0187
C 0.8905 1.3108 -0.5152
C 0.4472 1.5417 0.7318
C 0.2594 0.6098 1.8294
C -0.1140 0.9674 3.1046
C -0.2737 -0.1350 3.9802
C -0.0294 -1.3275 3.3611
S 0.3993 -1.1127 1.7187
H -3.0572 -0.2004 -1.5122
H -1.7253 0.2455 -0.4004
H -2.0519 -1.4802 -0.7762
H 0.6029 -1.9471 -1.7956
H 1.5781 0.6844 -3.1044
H 2.6332 -0.7594 -2.6962
H 1.9575 -0.5693 -0.3076
H 0.9019 2.1396 -1.2090
H 0.1644 2.5583 0.9790
H -0.2670 1.9975 3.3906
H -0.5579 -0.0502 5.0172
H -0.0731 -2.3182 3.7805

Rotational constants (GHz): 1.165, 0.329, 0.314